Distorted molecules: calculated positions (Å), relaxed positions (Å), forces (eV/Å, ±0.009) and work on the way back, half of force times distance (eV); atoms in the order of the SMILES, hydrogens last

CC/C=C(\O)CBr

atom x y z x0 y0 z0 Fx Fy Fz work
C1 1.279 1.166 1.783 1.242 1.171 1.757 -1.186 0.700 -2.299 0.054
C2 0.134 0.169 1.540 0.139 0.139 1.538 0.987 -1.682 0.407 0.027
C3 0.273 -0.491 0.184 0.252 -0.510 0.196 -0.702 -0.504 -0.887 0.007
C4 -0.694 -0.451 -0.790 -0.664 -0.424 -0.773 0.668 1.066 1.354 0.036
O5 -1.879 0.274 -0.592 -1.837 0.251 -0.579 1.418 -1.124 1.142 0.050
C6 -0.536 -1.096 -2.110 -0.518 -1.118 -2.074 -0.891 -1.652 0.479 0.019
Br7 -0.676 0.174 -3.554 -0.662 0.164 -3.559 -0.086 0.187 -0.298 -0.001
H8 1.169 1.583 2.751 1.168 1.616 2.749 0.241 0.550 0.829 0.008
H9 1.218 1.975 0.977 1.174 1.968 1.019 -0.009 -0.809 1.248 0.029
H10 2.236 0.712 1.626 2.229 0.714 1.667 0.557 -0.389 0.270 0.003
H11 -0.838 0.624 1.623 -0.839 0.609 1.629 -0.275 0.283 0.034 -0.002
H12 0.192 -0.653 2.342 0.201 -0.627 2.315 -0.132 1.094 -1.032 0.028
H13 1.194 -1.107 -0.018 1.143 -1.087 -0.019 -1.101 0.767 0.165 0.036
H14 -2.189 0.548 -1.435 -2.155 0.553 -1.436 -0.419 0.370 -1.165 -0.006
H15 -1.351 -1.884 -2.249 -1.320 -1.826 -2.256 1.065 1.110 -0.101 0.049
H16 0.443 -1.565 -2.168 0.450 -1.594 -2.175 -0.132 0.032 -0.145 0.000

Sum of the work: 0.337 eV. Energy above the relaxed shape: 0.343 eV

O=C(CCCl)C(=O)CC(F)F

atom x y z x0 y0 z0 Fx Fy Fz work
O1 -1.141 1.088 -0.657 -1.135 1.052 -0.735 0.686 0.927 -0.568 0.008
C2 -0.017 0.815 -0.298 -0.080 0.705 -0.256 -2.823 -4.171 2.328 0.367
C3 1.222 1.529 -0.343 1.176 1.528 -0.292 0.341 1.438 1.178 0.021
C4 0.911 2.837 -1.033 0.949 2.838 -1.010 6.429 -2.153 -0.933 0.110
Cl5 2.549 3.766 -1.077 2.460 3.783 -1.056 -1.194 -0.307 0.033 0.051
C6 0.054 -0.616 0.507 0.011 -0.657 0.448 3.423 -0.207 -0.513 -0.054
O7 1.188 -0.924 0.962 1.042 -0.989 0.984 -3.710 0.426 -0.873 0.247
C8 -1.214 -1.533 0.469 -1.246 -1.486 0.450 1.167 7.361 0.454 0.150
C9 -1.012 -2.820 0.729 -0.975 -2.914 0.840 7.342 -6.806 4.492 0.705
F10 -2.019 -3.537 0.894 -2.155 -3.569 0.986 -6.275 -2.351 0.757 0.499
F11 -0.328 -3.554 -0.206 -0.292 -3.532 -0.158 1.046 0.938 -1.270 -0.001
H12 2.004 0.878 -0.684 1.961 0.942 -0.773 0.368 -0.028 -1.019 0.037
H13 1.591 1.645 0.714 1.519 1.689 0.731 -0.664 0.263 -0.738 0.023
H14 0.686 2.714 -2.033 0.634 2.682 -2.036 -0.653 -0.248 -1.886 0.024
H15 0.270 3.391 -0.554 0.204 3.446 -0.508 -3.338 2.939 2.566 0.250
H16 -1.704 -1.450 -0.410 -1.724 -1.455 -0.527 -1.394 0.818 -3.182 0.198
H17 -1.896 -1.119 1.187 -1.949 -1.040 1.156 -0.366 0.194 0.566 0.009
H18 -0.400 -3.022 1.699 -0.401 -3.024 1.757 -0.384 0.965 -1.391 -0.041

Sum of the work: 2.603 eV. Energy above the relaxed shape: 2.468 eV

CP(C)C(=O)CCC(=O)CC(=O)O

atom x y z x0 y0 z0 Fx Fy Fz work
C1 0.033 -3.005 1.601 0.033 -3.005 1.601 0.053 -0.064 0.023 0.000
P2 0.502 -2.909 -0.175 0.502 -2.909 -0.175 -0.146 -0.814 0.234 0.000
C3 2.305 -2.629 -0.060 2.305 -2.629 -0.060 -0.031 0.061 0.030 0.000
C4 -0.013 -1.171 -0.542 -0.013 -1.171 -0.542 -10.084 -10.191 8.516 0.000
O5 0.625 -0.508 -1.089 0.712 -0.417 -1.164 10.957 11.155 -9.253 1.331
C6 -1.404 -0.731 -0.123 -1.404 -0.731 -0.123 -0.757 -0.220 0.436 0.000
C7 -1.706 0.652 -0.671 -1.706 0.652 -0.671 0.054 -0.057 -0.022 0.000
C8 -0.761 1.681 -0.104 -0.761 1.681 -0.104 -0.058 0.007 0.065 0.000
O9 -0.363 1.592 1.045 -0.363 1.592 1.045 0.025 -0.003 -0.044 0.000
C10 -0.355 2.804 -1.021 -0.355 2.804 -1.021 -0.002 0.018 -0.010 0.000
C11 0.293 4.047 -0.427 0.293 4.047 -0.427 0.002 0.031 -0.007 0.000
O12 0.365 5.062 -1.063 0.365 5.062 -1.063 0.001 -0.018 0.006 0.000
O13 0.795 3.942 0.803 0.795 3.942 0.803 -0.006 -0.009 -0.011 0.000
H14 -1.047 -3.092 1.701 -1.047 -3.092 1.701 0.010 0.009 -0.009 0.000
H15 0.476 -3.911 2.013 0.476 -3.911 2.013 -0.015 0.009 0.037 0.000
H16 0.385 -2.148 2.176 0.385 -2.148 2.176 -0.007 -0.002 0.007 0.000
H17 2.786 -3.555 0.251 2.786 -3.555 0.251 -0.006 0.025 -0.020 0.000
H18 2.549 -1.836 0.645 2.549 -1.836 0.645 0.034 0.014 0.024 0.000
H19 2.681 -2.354 -1.042 2.681 -2.354 -1.042 0.030 -0.010 -0.022 0.000
H20 -1.449 -0.727 0.966 -1.449 -0.727 0.966 -0.051 0.008 0.003 0.000
H21 -2.130 -1.469 -0.471 -2.130 -1.469 -0.471 -0.036 0.026 0.022 0.000
H22 -1.646 0.664 -1.759 -1.646 0.664 -1.759 -0.015 0.023 0.004 0.000
H23 -2.717 0.961 -0.392 -2.717 0.961 -0.392 0.019 -0.002 -0.013 0.000
H24 0.362 2.365 -1.721 0.362 2.365 -1.721 0.009 0.011 -0.018 0.000
H25 -1.203 3.123 -1.626 -1.203 3.123 -1.626 0.018 -0.009 0.010 0.000
H26 0.551 3.064 1.160 0.551 3.064 1.160 0.002 0.007 0.011 0.000

Sum of the work: 1.331 eV. Energy above the relaxed shape: 1.123 eV

CN(C)c1cccnc1-c1ccc(Cl)cc1

atom x y z x0 y0 z0 Fx Fy Fz work
C1 1.235 -2.871 0.048 1.223 -2.869 0.029 0.699 0.050 -0.122 -0.003
N2 0.743 -1.531 -0.207 0.747 -1.519 -0.194 -0.328 0.672 1.190 0.011
C3 1.428 -0.922 -1.330 1.427 -0.917 -1.337 -0.860 1.075 -0.182 0.004
C4 0.665 -0.664 0.951 0.687 -0.691 0.948 2.224 -3.263 0.243 0.068
C5 1.360 -1.042 2.158 1.329 -1.028 2.140 -2.216 2.512 -0.504 0.056
C6 1.250 -0.179 3.259 1.267 -0.170 3.229 0.933 -1.479 -1.498 0.024
C7 0.595 1.006 3.076 0.578 1.022 3.090 -0.739 1.256 1.109 0.024
N8 -0.063 1.343 1.988 -0.066 1.355 1.971 0.108 -0.319 -1.110 0.007
C9 -0.025 0.494 0.913 -0.047 0.520 0.928 -1.129 2.738 0.874 0.055
C10 -0.830 0.980 -0.231 -0.865 0.969 -0.228 -0.791 -1.575 -0.328 0.022
C11 -1.618 0.073 -0.956 -1.648 0.088 -0.979 -1.339 1.502 -1.419 0.048
C12 -2.485 0.559 -2.016 -2.444 0.553 -2.017 1.699 -0.495 1.325 0.036
C13 -2.443 1.917 -2.319 -2.448 1.909 -2.315 -0.366 -0.440 0.290 0.003
Cl14 -3.440 2.473 -3.641 -3.425 2.491 -3.622 0.300 0.133 0.282 0.006
C15 -1.683 2.811 -1.536 -1.684 2.806 -1.581 -1.159 0.743 -2.152 0.047
C16 -0.915 2.330 -0.537 -0.904 2.330 -0.536 1.091 -0.050 1.161 0.007
H17 2.347 -2.878 0.284 2.295 -2.916 0.265 -1.031 -0.161 -0.157 0.031
H18 0.668 -3.359 0.851 0.664 -3.335 0.838 0.239 0.237 -0.189 0.004
H19 1.072 -3.437 -0.875 1.056 -3.443 -0.880 0.173 -0.035 0.206 -0.002
H20 1.197 -1.505 -2.203 1.216 -1.507 -2.227 0.023 -0.220 -0.524 0.007
H21 2.496 -0.903 -1.184 2.513 -0.891 -1.183 0.630 0.073 0.077 0.006
H22 1.056 0.123 -1.516 1.073 0.095 -1.505 0.426 -1.099 0.254 0.020
H23 1.841 -1.960 2.211 1.889 -1.948 2.213 0.900 -1.318 0.160 0.014
H24 1.771 -0.402 4.156 1.758 -0.419 4.159 0.179 -0.114 0.703 0.001
H25 0.527 1.722 3.907 0.520 1.733 3.903 0.065 -0.289 -0.387 -0.001
H26 -1.647 -0.975 -0.738 -1.630 -0.966 -0.751 0.201 -0.243 0.149 0.000
H27 -3.061 -0.169 -2.584 -3.058 -0.125 -2.591 0.000 0.418 0.091 0.009
H28 -1.685 3.875 -1.817 -1.704 3.857 -1.825 -0.027 -0.611 0.319 0.004
H29 -0.319 2.993 0.059 -0.321 3.015 0.061 0.097 0.307 0.141 0.003

Sum of the work: 0.511 eV. Energy above the relaxed shape: 0.512 eV